# Computed deprotonation enthalpy by substituent (isolated molecules, 298.15 K, from a machine-learned potential, ±0.5 kcal/mol)

substituent: molecule, product, deprotonation enthalpy (kcal/mol)
- cyano: CN(C)c1c[nH]c(C#N)n1, CN(C)c1c[n-]c(C#N)n1, 330.9
- trifluoromethyl: CN(C)c1c[nH]c(C(F)(F)F)n1, CN(C)c1c[n-]c(C(F)(F)F)n1, 335.9
- acetoxy: CC(=O)Oc1nc(N(C)C)c[nH]1, CC(=O)Oc1nc(N(C)C)c[n-]1, 339.6
- phenyl: CN(C)c1c[nH]c(-c2ccccc2)n1, CN(C)c1c[n-]c(-c2ccccc2)n1, 342.0
- acetyl: CC(=O)c1nc(N(C)C)c[nH]1, CC(=O)c1nc(N(C)C)c[n-]1, 342.5